## Computed conformers (isolated molecules, atoms numbered as in the SMILES, hydrogens last, from a machine-learned potential, ±0.004 eV)

### CC(=O)C/N=C/C=C\c1ccc([N+](=O)[O-])cc1

| conformer | shape | ΔE (eV) |
| --- | --- | --- |
| 1 | C1-C2-C4-N5 157°; C2-C4-N5-C6 71°; N5-C6-C7-C8 165°; C7-C8-C9-C10 144°; C11-C12-N13-O14 1° | 0.000 |
| 2 | C1-C2-C4-N5 35°; C2-C4-N5-C6 124°; N5-C6-C7-C8 174°; C7-C8-C9-C10 -41°; C11-C12-N13-O14 2° | 0.034 |
| 3 | C1-C2-C4-N5 31°; C2-C4-N5-C6 127°; N5-C6-C7-C8 -175°; C7-C8-C9-C10 -140°; C11-C12-N13-O14 1° | 0.037 |

### CC(=O)C/N=C\C=C/c1ccc([N+](=O)[O-])cc1

| conformer | shape | ΔE (eV) |
| --- | --- | --- |
| 1 | C1-C2-C4-N5 -160°; C2-C4-N5-C6 -74°; N5-C6-C7-C8 153°; C7-C8-C9-C10 144°; C11-C12-N13-O14 1° | 0.000 |
| 2 | C1-C2-C4-N5 -66°; C2-C4-N5-C6 -87°; N5-C6-C7-C8 -169°; C7-C8-C9-C10 -142°; C11-C12-N13-O14 178° | 0.019 |
| 3 | C1-C2-C4-N5 22°; C2-C4-N5-C6 162°; N5-C6-C7-C8 -168°; C7-C8-C9-C10 -143°; C11-C12-N13-O14 179° | 0.024 |

### CC(=O)C/N=C\C=C\c1ccc([N+](=O)[O-])cc1

| conformer | shape | ΔE (eV) |
| --- | --- | --- |
| 1 | C1-C2-C4-N5 67°; C2-C4-N5-C6 79°; N5-C6-C7-C8 -179°; C7-C8-C9-C10 168°; C11-C12-N13-O14 -179° | 0.000 |
| 2 | C1-C2-C4-N5 69°; C2-C4-N5-C6 80°; N5-C6-C7-C8 179°; C7-C8-C9-C10 -13°; C11-C12-N13-O14 180° | 0.000 |
| 3 | C1-C2-C4-N5 -154°; C2-C4-N5-C6 -75°; N5-C6-C7-C8 -177°; C7-C8-C9-C10 -166°; C11-C12-N13-O14 1° | 0.024 |
| 4 | C1-C2-C4-N5 26°; C2-C4-N5-C6 172°; N5-C6-C7-C8 179°; C7-C8-C9-C10 177°; C11-C12-N13-O14 -1° | 0.031 |

### CC(=O)/N=C\C=C/C(=O)O

| conformer | shape | ΔE (eV) |
| --- | --- | --- |
| 1 | C1-C2-N4-C5 -113°; N4-C5-C6-C7 178°; C6-C7-C8-O9 -4°; C7-C8-O10-H17 180° | 0.000 |
| 2 | C1-C2-N4-C5 111°; N4-C5-C6-C7 -176°; C6-C7-C8-O9 -177°; C7-C8-O10-H17 180° | 0.058 |